Distorted molecules: computed positions (Å), relaxed positions (Å), forces (eV/Å, ±0.009) and work on the way back, half of force times distance (eV); atoms in the order of the SMILES, hydrogens last

# [SiH3]C/N=C/Cc1ccccc1

{"atoms": ["Si", "C", "N", "C", "C", "C", "C", "C", "C", "C", "C", "H", "H", "H", "H", "H", "H", "H", "H", "H", "H", "H", "H", "H"],
 "positions": [[0.464, -1.943, -3.092], [1.969, -1.683, -1.977], [1.5, -1.674, -0.568], [1.56, -0.564, 0.044], [1.004, -0.441, 1.393], [-0.195, 0.48, 1.418], [-0.148, 1.782, 2.04], [-1.217, 2.646, 2.021], [-2.377, 2.229, 1.375], [-2.446, 0.971, 0.736], [-1.367, 0.103, 0.717], [0.857, -1.963, -4.497], [-0.237, -3.145, -2.763], [-0.506, -0.778, -2.908], [2.506, -0.787, -2.235], [2.584, -2.574, -2.133], [1.923, 0.315, -0.439], [1.777, -0.01, 2.071], [0.732, -1.419, 1.77], [0.758, 2.058, 2.566], [-1.154, 3.54, 2.508], [-3.253, 2.905, 1.351], [-3.37, 0.711, 0.226], [-1.404, -0.808, 0.247]],
 "relaxed_positions": [[0.439, -1.913, -3.087], [1.939, -1.694, -1.973], [1.486, -1.675, -0.594], [1.542, -0.569, 0.027], [1.011, -0.419, 1.419], [-0.181, 0.51, 1.428], [-0.129, 1.751, 2.058], [-1.228, 2.607, 2.029], [-2.389, 2.226, 1.369], [-2.449, 0.987, 0.737], [-1.351, 0.138, 0.764], [0.868, -1.953, -4.501], [-0.261, -3.166, -2.754], [-0.478, -0.772, -2.889], [2.492, -0.787, -2.253], [2.602, -2.549, -2.113], [1.946, 0.335, -0.447], [1.791, -0.016, 2.067], [0.735, -1.408, 1.783], [0.773, 2.048, 2.575], [-1.173, 3.568, 2.521], [-3.243, 2.889, 1.346], [-3.35, 0.685, 0.222], [-1.394, -0.822, 0.264]],
 "forces": [[-0.329, 1.666, 0.278], [-0.894, -0.749, 0.751], [0.345, -0.297, -0.969], [-0.359, -0.917, -0.521], [0.26, 0.941, 1.593], [-0.597, 1.404, -0.122], [0.777, -2.135, -0.513], [-0.605, -2.46, -1.278], [-0.775, 0.022, -0.381], [-0.487, 0.902, 0.041], [0.972, 2.53, 1.999], [0.182, -0.069, -0.311], [-0.32, -0.802, 0.234], [0.522, -0.585, -0.065], [0.39, 0.399, -0.223], [0.21, 0.206, 0.131], [0.418, 0.848, -0.32], [-0.417, -0.315, -0.339], [0.014, -0.221, -0.008], [0.047, -0.009, -0.034], [0.046, 2.262, 1.074], [0.578, -0.579, -0.013], [0.175, -0.028, 0.093], [-0.153, -2.014, -1.099]],
 "work": [[0.03], [0.019], [0.01], [0.01], [0.032], [0.016], [0.036], [0.046], [0.006], [0.008], [0.099], [0.001], [0.013], [0.005], [-0.001], [0.006], [0.015], [-0.001], [-0.001], [0.0], [0.038], [0.008], [0.002], [0.004]]}

Sum of the work: 0.401 eV. Energy above the relaxed shape: 0.395 eV

# Cc1ccc([C@H](O)C(=O)CC(F)F)cc1

{"atoms": ["C", "C", "C", "C", "C", "C", "O", "C", "O", "C", "C", "F", "F", "C", "C", "H", "H", "H", "H", "H", "H", "H", "H", "H", "H", "H", "H"],
 "positions": [[1.031, 1.798, 3.642], [0.484, 1.486, 2.279], [1.202, 1.666, 1.181], [0.782, 1.501, -0.119], [-0.558, 0.708, -0.226], [-1.102, 0.351, -1.587], [-2.387, 0.665, -1.771], [-0.829, -1.173, -1.756], [-1.868, -1.839, -2.074], [0.46, -1.704, -1.564], [0.797, -2.993, -2.425], [0.799, -2.539, -3.795], [1.957, -3.514, -2.123], [-1.328, 0.334, 0.896], [-0.82, 0.862, 2.178], [1.365, 2.827, 3.606], [1.872, 1.178, 3.912], [0.22, 1.741, 4.385], [2.13, 2.301, 1.26], [1.232, 1.675, -1.018], [-0.469, 0.748, -2.393], [-2.828, -0.198, -2.027], [1.225, -1.023, -1.808], [0.605, -1.998, -0.559], [-0.021, -3.685, -2.277], [-2.175, 0.006, 0.818], [-1.292, 0.617, 3.073]],
 "relaxed_positions": [[0.995, 1.826, 3.652], [0.445, 1.461, 2.303], [1.163, 1.753, 1.143], [0.667, 1.408, -0.109], [-0.559, 0.761, -0.228], [-1.086, 0.337, -1.579], [-2.441, 0.647, -1.732], [-0.883, -1.161, -1.765], [-1.827, -1.871, -2.036], [0.508, -1.716, -1.58], [0.732, -2.944, -2.42], [0.763, -2.59, -3.733], [1.943, -3.48, -2.123], [-1.286, 0.471, 0.924], [-0.787, 0.821, 2.173], [1.398, 2.837, 3.65], [1.801, 1.151, 3.938], [0.223, 1.77, 4.418], [2.112, 2.266, 1.219], [1.231, 1.659, -0.999], [-0.487, 0.83, -2.357], [-2.872, -0.171, -2.015], [1.267, -0.972, -1.82], [0.628, -1.975, -0.526], [-0.029, -3.709, -2.295], [-2.252, -0.006, 0.835], [-1.366, 0.599, 3.059]],
 "forces": [[-0.853, 0.715, -0.189], [-4.012, -2.551, 2.504], [3.681, 3.266, -3.294], [-6.057, -4.309, 2.338], [2.133, 1.877, 0.358], [3.027, -1.335, 0.022], [-2.52, -1.038, -0.496], [-6.616, 0.179, -1.473], [3.114, 1.18, 0.904], [2.81, -3.087, -1.359], [-2.538, 2.82, -0.935], [0.25, -1.066, 2.086], [0.904, -0.163, 0.013], [11.4, 6.543, 2.366], [1.93, -0.626, -3.014], [0.239, 0.24, 0.303], [0.091, -0.272, 0.107], [0.516, -0.129, -0.132], [-0.619, -0.996, 0.224], [1.513, 0.812, -1.833], [0.164, 0.467, 0.127], [0.474, 1.096, 0.279], [0.882, 1.187, -0.116], [0.062, -0.171, 1.305], [0.114, -0.51, -0.555], [-9.062, -3.95, -0.845], [-1.029, -0.178, 1.3]],
 "work": [[0.024], [0.14], [0.133], [0.56], [0.048], [0.034], [0.068], [0.186], [0.062], [0.097], [0.149], [0.087], [-0.009], [0.721], [0.052], [0.012], [0.002], [-0.003], [0.018], [-0.025], [0.02], [0.006], [0.049], [0.02], [0.011], [0.365], [0.031]]}

Sum of the work: 2.860 eV. Energy above the relaxed shape: 2.827 eV